## Isomers, computed (gas phase, 298.15 K, ±0.009 eV)

### C4H7BrO2S

isomer	ΔH relative to the lowest isomer listed (eV)
C[S@](=O)/C=C\[C@@H](O)Br	0.000
C[S@](=O)/C=C\[C@H](O)Br	0.007
C[S@](=O)/C=C/[C@@H](O)Br	0.036
C[S@](=O)/C=C/[C@H](O)Br	0.042

### C12H12FNO

isomer	ΔH relative to the lowest isomer listed (eV)
C=C/C=C(/C(=O)CF)c1ccc(N)cc1	0.000
C=C/C=C(\C(=O)CF)c1ccc(N)cc1	0.063